Relaxed molecules: computed positions (Å); atoms in the order of the SMILES, hydrogens last

Positions:
C1 1.245 3.560 1.322
C2 0.147 3.069 1.385
C3 -1.182 2.436 1.453
O4 -2.070 2.946 0.483
C5 -1.052 0.915 1.360
C6 -0.477 0.445 0.041
O7 -0.542 1.127 -0.963
C8 0.160 -0.920 0.038
C9 0.580 -1.399 -1.345
C10 1.241 -2.740 -1.283
C11 0.783 -3.833 -1.891
H12 2.204 4.012 1.261
H13 -1.623 2.684 2.418
H14 -1.706 2.674 -0.369
H15 -0.445 0.533 2.181
H16 -2.048 0.474 1.457
H17 -0.537 -1.622 0.504
H18 1.020 -0.873 0.714
H19 1.260 -0.661 -1.774
H20 -0.290 -1.440 -2.000
H21 2.149 -2.806 -0.692
H22 -0.117 -3.803 -2.491
H23 1.296 -4.780 -1.811

Bonds of each atom but hydrogen, with their lengths:
C1: C2 1.204, H12 1.062
C2: C1 1.204, C3 1.474
C3: C2 1.474, O4 1.411, C5 1.529, H13 1.090
O4: C3 1.411, H14 0.966
C5: C3 1.529, C6 1.514, H15 1.090, H16 1.094
C6: C5 1.514, O7 1.215, C8 1.506
O7: C6 1.215
C8: C6 1.506, C9 1.523, H17 1.094, H18 1.095
C9: C8 1.523, C10 1.496, H19 1.091, H20 1.090
C10: C9 1.496, C11 1.332, H21 1.085
C11: C10 1.332, H22 1.082, H23 1.080

Double bonds: C6=O7, C10=C11
Triple bond: C1#C2

SMILES: C#C[C@@H](O)CC(=O)CCC=C

Positions:
C1 1.079 -2.549 -2.201
O2 1.154 -1.964 -3.484
C3 1.286 -0.562 -3.428
C4 0.016 0.120 -2.984
C5 -0.041 0.912 -1.946
C6 -0.051 1.700 -0.895
C7 -0.339 1.252 0.474
C8 -0.743 -0.058 0.752
C9 -0.998 -0.461 2.051
C10 -0.849 0.463 3.076
N11 -1.116 0.041 4.455
O12 -1.441 -1.123 4.637
O13 -0.997 0.879 5.337
C14 -0.458 1.770 2.839
C15 -0.204 2.158 1.531
H16 1.953 -2.281 -1.599
H17 1.056 -3.625 -2.344
H18 0.178 -2.238 -1.668
H19 2.108 -0.275 -2.764
H20 1.531 -0.248 -4.443
H21 -0.874 -0.065 -3.575
H22 0.172 2.753 -1.029
H23 -0.861 -0.760 -0.062
H24 -1.310 -1.468 2.282
H25 -0.357 2.456 3.665
H26 0.104 3.173 1.325

Bonds of each atom but hydrogen, with their lengths:
C1: O2 1.412, H16 1.095, H17 1.086, H18 1.092
O2: C1 1.412, C3 1.409
C3: O2 1.409, C4 1.508, H19 1.095, H20 1.090
C4: C3 1.508, C5 1.307, H21 1.084
C5: C4 1.307, C6 1.314
C6: C5 1.314, C7 1.469, H22 1.085
C7: C6 1.469, C8 1.399, C15 1.399
C8: C7 1.399, C9 1.384, H23 1.081
C9: C8 1.384, C10 1.388, H24 1.079
C10: C9 1.388, N11 1.467, C14 1.385
N11: C10 1.467, O12 1.222, O13 1.222
O12: N11 1.222
O13: N11 1.222
C14: C10 1.385, C15 1.388, H25 1.078
C15: C7 1.399, C14 1.388, H26 1.081

Double bonds: C4=C5, C5=C6, N11=O12
Aromatic bonds: C7:C8, C7:C15, C8:C9, C9:C10, C10:C14, C14:C15

SMILES: COCC=C=Cc1ccc([N+](=O)[O-])cc1

Positions:
C1 -0.538 0.390 2.827
O2 -0.962 0.409 1.484
C3 0.131 0.312 0.596
C4 -0.386 0.419 -0.809
C5 -0.956 -0.789 -1.501
C6 0.217 -0.398 -1.911
C7 1.341 -0.587 -2.818
O8 2.321 0.123 -2.823
H9 -1.423 0.478 3.449
H10 0.137 1.225 3.040
H11 -0.021 -0.545 3.066
H12 0.849 1.117 0.800
H13 0.650 -0.645 0.731
H14 -0.808 1.389 -1.055
H15 -1.791 -1.461 -1.562
H16 1.243 -1.434 -3.515

Bonds of each atom but hydrogen, with their lengths:
C1: O2 1.408, H9 1.085, H10 1.095, H11 1.095
O2: C1 1.408, C3 1.412
C3: O2 1.412, C4 1.501, H12 1.098, H13 1.097
C4: C3 1.501, C5 1.504, C6 1.498, H14 1.086
C5: C4 1.504, C6 1.303, H15 1.074
C6: C4 1.498, C5 1.303, C7 1.457
C7: C6 1.457, O8 1.210, H16 1.101
O8: C7 1.210

Double bonds: C5=C6, C7=O8

SMILES: COC[C@@H]1C=C1C=O

Positions:
O1 -2.858 -2.297 -0.370
C2 -2.874 -1.153 0.007
C3 -1.692 -0.222 -0.160
F4 -1.993 0.964 0.489
C5 -0.419 -0.824 0.410
C6 0.777 0.009 0.138
C7 1.648 0.682 0.930
C8 2.592 1.308 0.051
C9 2.216 0.969 -1.204
O10 1.109 0.176 -1.174
H11 -3.753 -0.705 0.501
H12 -1.564 0.003 -1.221
H13 -0.309 -1.817 -0.030
H14 -0.532 -0.943 1.487
H15 1.616 0.730 2.004
H16 3.429 1.924 0.321
H17 2.605 1.196 -2.178

Bonds of each atom but hydrogen, with their lengths:
O1: C2 1.205
C2: O1 1.205, C3 1.514, H11 1.103
C3: C2 1.514, F4 1.385, C5 1.519, H12 1.092
F4: C3 1.385
C5: C3 1.519, C6 1.483, H13 1.092, H14 1.089
C6: C5 1.483, C7 1.356, O10 1.364
C7: C6 1.356, C8 1.434, H15 1.076
C8: C7 1.434, C9 1.353, H16 1.074
C9: C8 1.353, O10 1.362, H17 1.073
O10: C6 1.364, C9 1.362

Double bond: O1=C2
Aromatic bonds: C6:C7, C6:O10, C7:C8, C8:C9, C9:O10

SMILES: O=C[C@@H](F)Cc1ccco1

Positions:
C1 -2.036 1.987 0.386
C2 -0.703 1.388 0.690
O3 -0.064 1.521 1.697
O4 -0.276 0.617 -0.349
C5 0.962 -0.050 -0.145
C6 0.775 -1.266 0.750
N7 -0.415 -2.040 0.288
O8 -1.431 -1.961 0.957
O9 -0.295 -2.672 -0.753
C10 1.482 -0.375 -1.532
F11 1.779 0.783 -2.163
F12 2.636 -1.075 -1.398
H13 -2.006 2.492 -0.575
H14 -2.307 2.680 1.175
H15 -2.773 1.188 0.324
H16 1.678 0.615 0.337
H17 0.571 -0.958 1.768
H18 1.634 -1.927 0.688
H19 0.790 -0.946 -2.144

Bonds of each atom but hydrogen, with their lengths:
C1: C2 1.493, H13 1.086, H14 1.085, H15 1.089
C2: C1 1.493, O3 1.200, O4 1.362
O3: C2 1.200
O4: C2 1.362, C5 1.421
C5: O4 1.421, C6 1.521, C10 1.517, H16 1.090
C6: C5 1.521, N7 1.493, H17 1.083, H18 1.086
N7: C6 1.493, O8 1.219, O9 1.224
O8: N7 1.219
O9: N7 1.224
C10: C5 1.517, F11 1.352, F12 1.356, H19 1.086
F11: C10 1.352
F12: C10 1.356

Double bonds: C2=O3, N7=O8

SMILES: CC(=O)O[C@@H](C[N+](=O)[O-])C(F)F

Positions:
C1 0.186 1.386 0.717
C2 1.008 0.927 -0.221
C3 2.261 0.132 0.020
O4 2.474 -0.212 1.365
C5 1.811 -1.314 1.847
C6 0.846 -1.999 1.219
N7 0.262 -3.188 1.681
C8 -1.186 -3.179 1.565
C9 0.706 -3.634 2.980
O10 0.871 1.097 -1.577
C11 -0.165 1.900 -2.017
C12 -0.072 3.281 -1.906
C13 -1.098 4.071 -2.408
C14 -2.204 3.484 -3.017
C15 -2.280 2.100 -3.125
C16 -1.260 1.300 -2.620
H17 0.416 1.166 1.747
H18 -0.695 1.961 0.480
H19 3.117 0.737 -0.279
H20 2.244 -0.760 -0.612
H21 2.193 -1.583 2.818
H22 0.456 -1.665 0.268
H23 -1.657 -2.489 2.276
H24 -1.568 -4.182 1.745
H25 -1.468 -2.878 0.558
H26 0.217 -4.577 3.215
H27 0.469 -2.913 3.778
H28 1.782 -3.794 2.968
H29 0.795 3.719 -1.430
H30 -1.032 5.146 -2.326
H31 -2.996 4.103 -3.410
H32 -3.133 1.639 -3.602
H33 -1.296 0.223 -2.694

Bonds of each atom but hydrogen, with their lengths:
C1: C2 1.329, H17 1.078, H18 1.078
C2: C1 1.329, C3 1.503, O10 1.373
C3: C2 1.503, O4 1.405, H19 1.090, H20 1.093
O4: C3 1.405, C5 1.373
C5: O4 1.373, C6 1.340, H21 1.078
C6: C5 1.340, N7 1.403, H22 1.081
N7: C6 1.403, C8 1.453, C9 1.443
C8: N7 1.453, H23 1.097, H24 1.088, H25 1.088
C9: N7 1.443, H26 1.088, H27 1.101, H28 1.088
O10: C2 1.373, C11 1.383
C11: O10 1.383, C12 1.389, C16 1.387
C12: C11 1.389, C13 1.389, H29 1.082
C13: C12 1.389, C14 1.392, H30 1.080
C14: C13 1.392, C15 1.390, H31 1.079
C15: C14 1.390, C16 1.391, H32 1.081
C16: C11 1.387, C15 1.391, H33 1.080

Double bonds: C1=C2, C5=C6
Aromatic bonds: C11:C12, C11:C16, C12:C13, C13:C14, C14:C15, C15:C16

SMILES: C=C(CO/C=C/N(C)C)Oc1ccccc1